**Bond strengths (computed, isolated molecules, 298.15 K, some bonds left out, from a machine-learned potential, ±2 kJ/mol)**

C=COC(=O)CNC(C)=O

bond: radicals formed, bond dissociation enthalpy (kJ/mol)
C-O: [CH]=C + CC(=O)NCC([O])=O, 429
C-O: C=C[O] + CC(=O)NC[C]=O, 324
C-C: C=CO[C]=O + [CH2]NC(C)=O, 365
C-N: [CH2]C(=O)OC=C + CC([NH])=O, 383
C-N: C=COC(=O)C[NH] + C[C]=O, 405
C-C: C=COC(=O)CN[C]=O + [CH3], 374
C-H: [CH]=COC(=O)CNC(C)=O + [H], 479
C-H: C=[C]OC(=O)CNC(C)=O + [H], 474
N-H: C=COC(=O)C[N]C(C)=O + [H], 455
C-H: [CH2]C(=O)NCC(=O)OC=C + [H], 412

O=CN1CC(C(=O)O)CC1=O

C-N: [CH]=O + O=C1CC(C(=O)O)C[N]1, 420
C-C: O=CN1C[CH]CC1=O + O=[C]O, 372
C-O: O=[C]C1CC(=O)N(C=O)C1 + [OH], 461
C-H: O=[C]N1CC(C(=O)O)CC1=O + [H], 408
C-H: O=CN1[CH]C(C(=O)O)CC1=O + [H], 395
C-H: O=CN1C[C](C(=O)O)CC1=O + [H], 379
O-H: [O]C(=O)C1CC(=O)N(C=O)C1 + [H], 464
C-H: O=CN1CC(C(=O)O)[CH]C1=O + [H], 398

CCCCCP(C)(C)=O

C-C: [CH3] + [CH2]CCCP(C)(C)=O, 375
C-C: [CH2]C + [CH2]CCP(C)(C)=O, 371
C-C: [CH2]CC + [CH2]CP(C)(C)=O, 369
C-C: [CH2]CCC + [CH2]P(C)(C)=O, 374
C-P: [CH2]CCCC + C[P](C)=O, 356
C-P: CCCCC[P](C)=O + [CH3], 362
C-H: [CH2]CCCCP(C)(C)=O + [H], 425
C-H: C[CH]CCCP(C)(C)=O + [H], 413
C-H: CC[CH]CCP(C)(C)=O + [H], 415
C-H: CCC[CH]CP(C)(C)=O + [H], 408
C-H: CCCC[CH]P(C)(C)=O + [H], 412
C-H: [CH2]P(C)(=O)CCCCC + [H], 434

O=C1OCC(CCl)C1CO

C-C: O=C1OC[CH]C1CO + [CH2]Cl, 365
C-Cl: [CH2]C1COC(=O)C1CO + [Cl], 351
C-C: O=C1[CH]C(CCl)CO1 + [CH2]O, 354
C-O: [CH2]C1C(=O)OCC1CCl + [OH], 404
C-H: O=C1O[CH]C(CCl)C1CO + [H], 410
C-H: O=C1OC[C](CCl)C1CO + [H], 405
C-H: O=C1OCC([CH]Cl)C1CO + [H], 404
C-H: O=C1OCC(CCl)[C]1CO + [H], 395
C-H: O=C1OCC(CCl)C1[CH]O + [H], 396
O-H: [O]CC1C(=O)OCC1CCl + [H], 447

CP(C)COCCN

C-P: [CH3] + C[P]COCCN, 317
C-P: C[P]C + [CH2]OCCN, 287
C-O: [CH2]P(C)C + NCC[O], 332
C-O: CP(C)C[O] + [CH2]CN, 333
C-C: [CH2]OCP(C)C + [CH2]N, 337
C-N: [CH2]COCP(C)C + [NH2], 365
C-H: [CH2]P(C)COCCN + [H], 412
C-H: CP(C)[CH]OCCN + [H], 384
C-H: CP(C)CO[CH]CN + [H], 400
C-H: CP(C)COC[CH]N + [H], 385
N-H: CP(C)COCC[NH] + [H], 421

CN(C)c1ccc2nc(C=O)[nH]c2c1

C-N: [CH3] + C[N]c1ccc2nc(C=O)[nH]c2c1, 287
C-N: C[N]C + O=Cc1nc2cc[c]cc2[nH]1, 397
C-C: CN(C)c1ccc2n[c][nH]c2c1 + [CH]=O, 439
C-H: [CH2]N(C)c1ccc2nc(C=O)[nH]c2c1 + [H], 376
C-H: CN(C)c1[c]cc2nc(C=O)[nH]c2c1 + [H], 465
C-H: CN(C)c1c[c]c2nc(C=O)[nH]c2c1 + [H], 479
C-H: CN(C)c1ccc2nc([C]=O)[nH]c2c1 + [H], 395
N-H: CN(C)c1ccc2c(c1)[N]C(C=O)=N2 + [H], 394
C-H: CN(C)c1[c]c2[nH]c(C=O)nc2cc1 + [H], 473